Geometry, computed (isolated molecules, Å, at the energy minimum)

**CO[C@H](O)CC(F)(F)F, C4H7F3O2**

16
CO[C@H](O)CC(F)(F)F
C -0.89 0.04 -0.82
H 2.21 -2.50 0.80
H 1.83 -1.17 1.92
F -0.64 2.35 -1.23
F -2.37 1.37 -2.05
O -0.06 0.51 1.43
H 1.08 0.69 -0.18
C 0.27 0.03 0.15
H -1.65 -0.66 -0.50
H -0.83 0.03 1.74
C 1.94 -1.45 0.88
C -1.54 1.39 -1.00
O 0.71 -1.29 0.18
H 2.72 -0.84 0.42
F -2.26 1.76 0.06
H -0.53 -0.28 -1.80

Rotational constants (GHz): 3.497, 0.862, 0.812

**CO[C@H](O)CN, C3H9NO2**

15
CO[C@H](O)CN
C 0.48 -0.29 0.30
H 0.98 -1.18 0.69
H -1.06 -1.94 1.64
O 0.69 0.73 1.23
H 0.80 -0.68 -1.78
H 0.94 1.83 -2.18
H -0.51 1.31 -1.65
O -0.89 -0.56 0.10
H 2.11 0.21 -0.98
H 0.55 1.55 0.73
N 0.46 1.41 -1.40
C 1.02 0.11 -1.06
C -1.52 -1.02 1.28
H -1.48 -0.27 2.07
H -2.56 -1.22 1.02

Rotational constants (GHz): 6.210, 2.482, 2.171

**CO[C@H](O)CO, C3H8O3**

14
CO[C@H](O)CO
H 1.71 -0.92 -1.56
O -0.31 0.00 0.86
O 0.09 -2.00 -1.02
C 0.43 0.26 -0.31
H 1.70 -1.40 0.16
H -1.47 0.85 2.27
H -0.45 -2.13 -0.23
C 1.09 -1.05 -0.68
O -0.38 0.72 -1.35
H -1.62 1.60 0.66
H 1.16 1.05 -0.13
C -0.93 1.16 1.38
H -0.18 1.91 1.66
H -0.83 -0.06 -1.71

Rotational constants (GHz): 6.138, 2.530, 2.181